Calculated bonds broken and formed (isolated molecules, 298.15 K, bond dissociation enthalpies in kJ/mol, from a machine-learned potential, ±2 kJ/mol)

CCC(CN)CCC(=O)O + OO → NCC(CO)CCC(=O)O + CO
Broken: C-C in CCC(CN)CCC(=O)O 369.6, O-O in OO 209.5
Formed: C-O in NCC(CO)CCC(=O)O 404.3, C-O in CO 384.1
ΔH = 579.1 - 788.4 = -209.3 kJ/mol

SCN=CCCl + [H][H] → CS + N=CCCl
Broken: C-N in SCN=CCCl 291.7, H-H in [H][H] 435.4
Formed: C-H in CS 396.7, N-H in N=CCCl 382.7
ΔH = 727.1 - 779.4 = -52.3 kJ/mol